Geometry, computed (isolated molecules, Å, at the energy minimum):

39
C17H15N5O2
H -0.773 3.377 -2.398
H 0.772 -2.623 -0.570
C -2.219 0.130 -4.424
C 0.408 3.389 -0.588
H 0.658 2.315 -2.440
H -2.264 0.253 -5.497
H 2.391 -2.338 -1.218
C -1.499 0.827 -2.278
C 0.354 -0.987 1.891
N -2.225 -0.685 -0.456
C -1.513 1.046 -3.640
C 1.531 -0.600 -0.397
H -0.578 -1.675 5.097
C 2.683 -0.368 1.749
O 1.849 0.415 -0.980
H 3.541 -0.078 1.157
H -1.010 1.883 -4.097
C 2.810 -0.494 3.151
N -1.065 -0.818 -0.022
C -0.649 -1.530 4.028
H 1.014 4.243 -0.889
C -0.144 2.704 -1.810
N -2.865 -1.132 -2.633
H 3.764 -0.290 3.616
H -0.400 3.743 0.049
H -2.721 -2.050 3.913
C -0.960 -1.140 1.366
C 0.491 -1.139 3.293
N -2.882 -0.916 -3.954
C 1.744 -0.892 3.909
H 1.835 -1.013 4.980
H 0.980 -1.747 -2.109
C -2.188 -0.329 -1.844
C 1.389 -1.916 -1.117
H 1.032 2.696 -0.030
C 1.494 -0.631 1.110
O -0.936 1.604 -1.350
C -1.840 -1.726 3.377
N -2.010 -1.507 2.054

Structure: CCOc1ccnnc1/N=N/c1nccc2cccc(C(C)=O)c12